## Geometry (computed, isolated molecules, Å, at the energy minimum)

12
C4H5NO2
N 0.936 1.321 1.389
O 1.195 2.514 1.332
H 0.859 -1.140 -1.316
C -0.721 -0.376 -0.076
C -0.016 -1.507 -0.781
H -0.681 -1.991 -1.496
H 0.312 -2.259 -0.065
O 1.395 0.519 2.191
H -0.989 1.722 -1.417
H -1.626 -0.662 0.453
C 0.011 0.805 0.426
C -0.675 1.055 -0.637
SMILES: C[C@@H]1C=C1[N+](=O)[O-]